Bonds broken and formed, computed (isolated molecules, 298.15 K, bond dissociation enthalpies in kJ/mol, ±2 kJ/mol):

O=[N+]([O-])c1cnccc1CO + CCl (chloromethane) -> Cc1ccncc1[N+](=O)[O-] + OCCl; broken C-C in O=[N+]([O-])c1cnccc1CO 424.1, C-Cl in CCl (chloromethane) 349.7; formed C-C in Cc1ccncc1[N+](=O)[O-] 440.6, C-Cl in OCCl 348.1; ΔH 773.8 - 788.7 = -14.9 kJ/mol